# Addition of hydrogen cyanide to the carbonyl group with C#N by substituent (calculated, isolated molecules, 298.15 K, ±2 kJ/mol)

substituent,molecule,product,reaction enthalpy (kJ/mol)
aminomethyl,NCC(=O)CC(N)=O,N#CC(O)(CN)CC(N)=O,-58.1
carboxy,NC(=O)CC(=O)C(=O)O,N#CC(O)(CC(N)=O)C(=O)O,-67.1
H,NC(=O)CC=O,N#CC(O)CC(N)=O,-63.8
trimethylsilyl,C[Si](C)(C)C(=O)CC(N)=O,C[Si](C)(C)C(O)(C#N)CC(N)=O,-76.3
benzyl,NC(=O)CC(=O)Cc1ccccc1,N#CC(O)(CC(N)=O)Cc1ccccc1,-57.1
vinyl,C=CC(=O)CC(N)=O,C=CC(O)(C#N)CC(N)=O,-43.3